Reaction enthalpies from bond strengths, calculated (gas phase, 298.15 K, bond dissociation enthalpies in kcal/mol, ±0.6 kcal/mol):

c1ncc2c3c(sc2n1)CCC3 + hydrogen chloride (Cl) -> ClC1CCc2sc3ncncc3c21 + hydrogen ([H][H]): ΔH 13.6 kcal/mol
  broken: C-H in c1ncc2c3c(sc2n1)CCC3 87.2, Cl-H in hydrogen chloride (Cl) 103.0
  formed: C-Cl in ClC1CCc2sc3ncncc3c21 72.5, H-H in hydrogen ([H][H]) 104.1